**Conformers, calculated (isolated molecules, atoms numbered as in the SMILES, hydrogens last, ±0.004 eV)**

Nc1ccc(/C=C/C=C\C=C/C(F)F)cc1:

conformer,shape,relative energy (eV)
1,H17-N1-C2-C3 -25°; C4-C5-C6-C7 175°; C6-C7-C8-C9 179°; C8-C9-C10-C11 179°; C10-C11-C12-F13 118°,0.000
2,H17-N1-C2-C3 157°; C4-C5-C6-C7 -170°; C6-C7-C8-C9 -178°; C8-C9-C10-C11 179°; C10-C11-C12-F13 129°,0.003
3,H17-N1-C2-C3 -157°; C4-C5-C6-C7 -11°; C6-C7-C8-C9 -176°; C8-C9-C10-C11 52°; C10-C11-C12-F13 125°,0.045
4,H17-N1-C2-C3 -26°; C4-C5-C6-C7 177°; C6-C7-C8-C9 179°; C8-C9-C10-C11 -178°; C10-C11-C12-F13 -16°,0.085

C=C[C@@H]1OCC[C@@H]1NC(=O)Cn1cnnc1:

conformer,shape,relative energy (eV)
1,C1-C2-C3-O4 11°; C6-C7-N8-C9 74°; C7-N8-C9-O10 -5°; N8-C9-C11-N12 -8°; C9-C11-N12-C13 -85°,0.000
2,C1-C2-C3-O4 0°; C6-C7-N8-C9 150°; C7-N8-C9-O10 -15°; N8-C9-C11-N12 -96°; C9-C11-N12-C13 118°,0.094
3,C1-C2-C3-O4 4°; C6-C7-N8-C9 71°; C7-N8-C9-O10 4°; N8-C9-C11-N12 91°; C9-C11-N12-C13 -114°,0.131

C=C[C@@H]1OCC[C@H]1NC(=O)Cn1cnnc1:

conformer,shape,relative energy (eV)
1,C1-C2-C3-O4 -5°; C6-C7-N8-C9 -99°; C7-N8-C9-O10 -2°; N8-C9-C11-N12 -10°; C9-C11-N12-C13 90°,0.000
2,C1-C2-C3-O4 -5°; C6-C7-N8-C9 -173°; C7-N8-C9-O10 1°; N8-C9-C11-N12 1°; C9-C11-N12-C13 84°,0.012
3,C1-C2-C3-O4 -132°; C6-C7-N8-C9 -101°; C7-N8-C9-O10 6°; N8-C9-C11-N12 6°; C9-C11-N12-C13 -92°,0.012
4,C1-C2-C3-O4 -129°; C6-C7-N8-C9 -126°; C7-N8-C9-O10 8°; N8-C9-C11-N12 9°; C9-C11-N12-C13 79°,0.014
5,C1-C2-C3-O4 162°; C6-C7-N8-C9 -169°; C7-N8-C9-O10 5°; N8-C9-C11-N12 -1°; C9-C11-N12-C13 84°,0.052

O=C(Cc1ccccc1)C(=O)c1ccco1:

conformer,shape,relative energy (eV)
1,O1-C2-C3-C4 105°; C2-C3-C4-C5 96°; O1-C2-C10-O11 155°; C2-C10-C12-C13 -2°,0.000
2,O1-C2-C3-C4 -102°; C2-C3-C4-C5 83°; O1-C2-C10-O11 -157°; C2-C10-C12-C13 2°,0.000
3,O1-C2-C3-C4 -7°; C2-C3-C4-C5 78°; O1-C2-C10-O11 -177°; C2-C10-C12-C13 -2°,0.057

CC(=O)C/C=C/N(C)CS:

conformer,shape,relative energy (eV)
1,C1-C2-C4-C5 -173°; C2-C4-C5-C6 121°; C5-C6-N7-C8 154°; C6-N7-C9-S10 71°; N7-C9-S10-H23 -65°,0.000
2,C1-C2-C4-C5 81°; C2-C4-C5-C6 -112°; C5-C6-N7-C8 6°; C6-N7-C9-S10 -77°; N7-C9-S10-H23 66°,0.004
3,C1-C2-C4-C5 77°; C2-C4-C5-C6 -119°; C5-C6-N7-C8 -8°; C6-N7-C9-S10 75°; N7-C9-S10-H23 -69°,0.010
4,C1-C2-C4-C5 83°; C2-C4-C5-C6 -110°; C5-C6-N7-C8 154°; C6-N7-C9-S10 75°; N7-C9-S10-H23 -66°,0.025
5,C1-C2-C4-C5 73°; C2-C4-C5-C6 99°; C5-C6-N7-C8 -6°; C6-N7-C9-S10 78°; N7-C9-S10-H23 -66°,0.029

CC(=O)C/C=C\N(C)CS:

conformer,shape,relative energy (eV)
1,C1-C2-C4-C5 72°; C2-C4-C5-C6 75°; C5-C6-N7-C8 165°; C6-N7-C9-S10 72°; N7-C9-S10-H23 -59°,0.000
2,C1-C2-C4-C5 165°; C2-C4-C5-C6 101°; C5-C6-N7-C8 165°; C6-N7-C9-S10 -61°; N7-C9-S10-H23 83°,0.010
3,C1-C2-C4-C5 71°; C2-C4-C5-C6 90°; C5-C6-N7-C8 7°; C6-N7-C9-S10 -80°; N7-C9-S10-H23 67°,0.023
4,C1-C2-C4-C5 52°; C2-C4-C5-C6 43°; C5-C6-N7-C8 -166°; C6-N7-C9-S10 66°; N7-C9-S10-H23 -73°,0.024
5,C1-C2-C4-C5 177°; C2-C4-C5-C6 -161°; C5-C6-N7-C8 180°; C6-N7-C9-S10 -64°; N7-C9-S10-H23 65°,0.053